Bonds broken and formed, computed (gas phase, 298.15 K, bond dissociation enthalpies in kJ/mol, from a machine-learned potential, ±2 kJ/mol)

N#CCOC(=O)C(N)c1ccccc1 + ammonia (N) -> NC(N)c1ccccc1 + N#CCOC=O; broken C-C in N#CCOC(=O)C(N)c1ccccc1 317, N-H in ammonia (N) 449; formed C-N in NC(N)c1ccccc1 296, C-H in N#CCOC=O 421; ΔH 766 - 717 = 49 kJ/mol

NC(=O)C(N)C(=O)OCC1CC1 + hydrogen bromide (Br) -> NC(=O)C(N)C(=O)OCBr + cyclopropane (C1CC1); broken C-C in NC(=O)C(N)C(=O)OCC1CC1 417, Br-H in hydrogen bromide (Br) 365; formed C-Br in NC(=O)C(N)C(=O)OCBr 287, C-H in cyclopropane (C1CC1) 455; ΔH 782 - 742 = 40 kJ/mol